Calculated effects of one substituent (isolated molecules, 298.15 K, machine-learned potential, ±2 kJ/mol)

Bond dissociation enthalpy

{"substituent": "hydroxymethyl", "molecule": "OCc1ccc([SiH3])[nH]1", "product": "OCc1[c]cc([SiH3])[nH]1 + [H]", "bond_dissociation_enthalpy_kj_per_mol": 498.6}
{"substituent": "vinyl", "molecule": "C=Cc1ccc([SiH3])[nH]1", "product": "C=Cc1[c]cc([SiH3])[nH]1 + [H]", "bond_dissociation_enthalpy_kj_per_mol": 499.0}
{"substituent": "H", "molecule": "[SiH3]c1ccc[nH]1", "product": "[SiH3]c1c[c]c[nH]1 + [H]", "bond_dissociation_enthalpy_kj_per_mol": 499.0}
{"substituent": "isopropyl", "molecule": "CC(C)c1ccc([SiH3])[nH]1", "product": "CC(C)c1[c]cc([SiH3])[nH]1 + [H]", "bond_dissociation_enthalpy_kj_per_mol": 497.7}
{"substituent": "benzyl", "molecule": "[SiH3]c1ccc(Cc2ccccc2)[nH]1", "product": "[SiH3]c1c[c]c(Cc2ccccc2)[nH]1 + [H]", "bond_dissociation_enthalpy_kj_per_mol": 498.7}
{"substituent": "isopropenyl", "molecule": "C=C(C)c1ccc([SiH3])[nH]1", "product": "C=C(C)c1[c]cc([SiH3])[nH]1 + [H]", "bond_dissociation_enthalpy_kj_per_mol": 497.5}

{"substituent": "dimethylamino", "molecule": "CN(C)c1ccc(O[N+](=O)[O-])cc1", "product": "CN(C)c1c[c]c(O[N+](=O)[O-])cc1 + [H]", "bond_dissociation_enthalpy_kj_per_mol": 478.7}
{"substituent": "tert-butyl", "molecule": "CC(C)(C)c1ccc(O[N+](=O)[O-])cc1", "product": "CC(C)(C)c1c[c]c(O[N+](=O)[O-])cc1 + [H]", "bond_dissociation_enthalpy_kj_per_mol": 479.6}
{"substituent": "chloro", "molecule": "O=[N+]([O-])Oc1ccc(Cl)cc1", "product": "O=[N+]([O-])Oc1[c]cc(Cl)cc1 + [H]", "bond_dissociation_enthalpy_kj_per_mol": 482.0}
{"substituent": "hydroxymethyl", "molecule": "O=[N+]([O-])Oc1ccc(CO)cc1", "product": "O=[N+]([O-])Oc1[c]cc(CO)cc1 + [H]", "bond_dissociation_enthalpy_kj_per_mol": 480.6}
{"substituent": "H", "molecule": "O=[N+]([O-])Oc1ccccc1 (nitrooxybenzene)", "product": "O=[N+]([O-])Oc1[c]cccc1 + [H]", "bond_dissociation_enthalpy_kj_per_mol": 481.1}
{"substituent": "methoxycarbonyl", "molecule": "COC(=O)c1ccc(O[N+](=O)[O-])cc1", "product": "COC(=O)c1c[c]c(O[N+](=O)[O-])cc1 + [H]", "bond_dissociation_enthalpy_kj_per_mol": 481.9}
{"substituent": "benzyl", "molecule": "O=[N+]([O-])Oc1ccc(Cc2ccccc2)cc1", "product": "O=[N+]([O-])Oc1[c]cc(Cc2ccccc2)cc1 + [H]", "bond_dissociation_enthalpy_kj_per_mol": 480.1}

Deprotonation enthalpy

{"substituent": "methylsulfonyl", "molecule": "CC(=O)C(N)C(=O)NCS(C)(=O)=O", "product": "CC(=O)C(N)C(=O)N[CH-]S(C)(=O)=O", "deprotonation_enthalpy_kj_per_mol": 1502.2}
{"substituent": "methoxycarbonyl", "molecule": "COC(=O)CNC(=O)C(N)C(C)=O", "product": "COC(=O)[CH-]NC(=O)C(N)C(C)=O", "deprotonation_enthalpy_kj_per_mol": 1498.6}
{"substituent": "nitro", "molecule": "CC(=O)C(N)C(=O)NC[N+](=O)[O-]", "product": "CC(=O)C(N)C(=O)N[CH-][N+](=O)[O-]", "deprotonation_enthalpy_kj_per_mol": 1446.1}
{"substituent": "cyano", "molecule": "CC(=O)C(N)C(=O)NCC#N", "product": "CC(=O)C(N)C(=O)N[CH-]C#N", "deprotonation_enthalpy_kj_per_mol": 1507.4}
{"substituent": "formyl", "molecule": "CC(=O)C(N)C(=O)NCC=O", "product": "CC(=O)C(N)C(=O)N[CH-]C=O", "deprotonation_enthalpy_kj_per_mol": 1456.4}
{"substituent": "carbamoyl", "molecule": "CC(=O)C(N)C(=O)NCC(N)=O", "product": "CC(=O)C(N)C(=O)N[CH-]C(N)=O", "deprotonation_enthalpy_kj_per_mol": 1513.6}
{"substituent": "carboxy", "molecule": "CC(=O)C(N)C(=O)NCC(=O)O", "product": "CC(=O)C(N)C(=O)N[CH-]C(=O)O", "deprotonation_enthalpy_kj_per_mol": 1489.1}
{"substituent": "acetyl", "molecule": "CC(=O)CNC(=O)C(N)C(C)=O", "product": "CC(=O)[CH-]NC(=O)C(N)C(C)=O", "deprotonation_enthalpy_kj_per_mol": 1455.9}